Reaction enthalpies from bond strengths (computed, isolated molecules, 298.15 K, bond dissociation enthalpies in kJ/mol, ±2 kJ/mol)

C=CC=C(CF)C(=O)O + C -> CC(=O)O + C=CC=CCF
Broken: C-C in C=CC=C(CF)C(=O)O 431.4, C-H in C 438.0
Formed: C-C in CC(=O)O 392.3, C-H in C=CC=CCF 464.1
ΔH = 869.4 - 856.4 = 13.0 kJ/mol

C=CCC(=O)Nc1cccc(CC)c1 + [H][H] -> C=CCC=O + CCc1cccc(N)c1
Broken: C-N in C=CCC(=O)Nc1cccc(CC)c1 353.1, H-H in [H][H] 435.4
Formed: C-H in C=CCC=O 371.7, N-H in CCc1cccc(N)c1 379.3
ΔH = 788.5 - 751.0 = 37.5 kJ/mol

NS(=O)(=O)CCl + S -> NS(=O)(=O)CS + Cl
Broken: C-Cl in NS(=O)(=O)CCl 342.5, S-H in S 380.5
Formed: C-S in NS(=O)(=O)CS 319.1, Cl-H in Cl 431.1
ΔH = 723.0 - 750.2 = -27.2 kJ/mol

CC(=O)NCOC(=O)C(N)c1ccccc1 + S -> CC(=O)NCS + NC(C(=O)O)c1ccccc1
Broken: C-O in CC(=O)NCOC(=O)C(N)c1ccccc1 365.5, S-H in S 380.5
Formed: C-S in CC(=O)NCS 289.1, O-H in NC(C(=O)O)c1ccccc1 458.1
ΔH = 746.0 - 747.2 = -1.2 kJ/mol

COC(CCl)=NCOC(F)(F)F + S -> SCCl + COC=NCOC(F)(F)F
Broken: C-C in COC(CCl)=NCOC(F)(F)F 378.2, S-H in S 380.5
Formed: C-S in SCCl 297.5, C-H in COC=NCOC(F)(F)F 435.9
ΔH = 758.7 - 733.4 = 25.3 kJ/mol